# Computed conformers (isolated molecules, atoms numbered as in the SMILES, hydrogens last, ±0.4 kJ/mol)

## C/C=C\C=C\C=O

conformer: shape | ΔE (kJ/mol)
- 1: C2-C3-C4-C5 180°; C4-C5-C6-O7 -180° | 0.00
- 2: C2-C3-C4-C5 -180°; C4-C5-C6-O7 0° | 7.10
- 3: C2-C3-C4-C5 -34°; C4-C5-C6-O7 -180° | 12.76
- 4: C2-C3-C4-C5 34°; C4-C5-C6-O7 3° | 21.63

15
C/C=C\C=C\C=O conformer 1, 0.00 kJ/mol
C 2.22 0.20 1.05
C 1.15 1.23 0.90
C -0.05 1.07 0.31
C -0.54 -0.15 -0.29
C -1.75 -0.26 -0.86
C -2.18 -1.53 -1.45
O -3.25 -1.71 -1.99
H 2.46 0.06 2.11
H 1.94 -0.77 0.64
H 3.14 0.53 0.56
H 1.38 2.20 1.31
H -0.72 1.92 0.28
H 0.10 -1.02 -0.29
H -2.45 0.57 -0.91
H -1.44 -2.35 -1.39

15
C/C=C\C=C\C=O conformer 2, 7.10 kJ/mol
C 0.20 0.71 2.36
C -0.17 1.51 1.15
C -0.27 1.08 -0.12
C -0.02 -0.27 -0.56
C -0.13 -0.67 -1.84
C 0.13 -2.06 -2.24
O 0.45 -2.94 -1.48
H 1.09 1.13 2.82
H 0.40 -0.33 2.13
H -0.59 0.75 3.10
H -0.39 2.56 1.33
H -0.55 1.79 -0.88
H 0.27 -1.03 0.16
H -0.42 0.03 -2.62
H 0.01 -2.28 -3.32

15
C/C=C\C=C\C=O conformer 3, 12.76 kJ/mol
C -1.94 0.48 0.40
C -0.96 0.40 1.52
C 0.37 0.22 1.43
C 1.14 0.04 0.21
C 0.76 -0.60 -0.91
C 1.67 -0.69 -2.05
O 1.40 -1.25 -3.10
H -2.44 -0.48 0.25
H -1.47 0.76 -0.54
H -2.72 1.21 0.63
H -1.36 0.52 2.52
H 0.95 0.26 2.34
H 2.16 0.43 0.22
H -0.21 -1.08 -1.01
H 2.65 -0.22 -1.91

15
C/C=C\C=C\C=O conformer 4, 21.63 kJ/mol
C 0.05 2.04 0.17
C -1.00 1.40 -0.68
C -1.09 0.10 -1.01
C -0.22 -0.99 -0.58
C 0.40 -1.11 0.61
C 1.23 -2.28 0.91
O 1.47 -3.17 0.13
H 0.96 1.44 0.22
H 0.30 3.03 -0.22
H -0.32 2.19 1.19
H -1.74 2.06 -1.11
H -1.88 -0.19 -1.70
H -0.09 -1.81 -1.27
H 0.27 -0.38 1.40
H 1.65 -2.32 1.93

## CN(CCC(=O)O)N=O

- 1: C1-N2-C3-C4 112°; N2-C3-C4-C5 -69°; C3-C4-C5-O6 -7°; C4-C5-O7-H17 179°; C1-N2-N8-O9 175° | 0.00
- 2: C1-N2-C3-C4 89°; N2-C3-C4-C5 -74°; C3-C4-C5-O6 -16°; C4-C5-O7-H17 178°; C1-N2-N8-O9 -1° | 5.70
- 3: C1-N2-C3-C4 -64°; N2-C3-C4-C5 -62°; C3-C4-C5-O6 -88°; C4-C5-O7-H17 -175°; C1-N2-N8-O9 -4° | 10.86

17
CN(CCC(=O)O)N=O conformer 1, 0.00 kJ/mol
C -0.20 -0.30 -2.14
N -0.12 0.67 -1.06
C -0.92 0.56 0.14
C -0.07 0.26 1.38
C 0.52 -1.11 1.36
O 0.28 -1.97 0.55
O 1.36 -1.30 2.38
N 0.58 1.77 -1.31
O 0.55 2.61 -0.41
H 0.10 -1.28 -1.77
H 0.48 0.04 -2.92
H -1.21 -0.35 -2.53
H -1.44 1.50 0.29
H -1.64 -0.24 -0.03
H 0.72 1.00 1.48
H -0.69 0.35 2.28
H 1.69 -2.21 2.31

17
CN(CCC(=O)O)N=O conformer 2, 5.70 kJ/mol
C -0.00 0.57 1.84
N -0.11 1.17 0.52
C 0.69 0.78 -0.62
C 0.07 -0.35 -1.43
C 0.16 -1.69 -0.76
O 0.88 -1.96 0.16
O -0.66 -2.58 -1.34
N -0.98 2.15 0.30
O -1.66 2.44 1.27
H 0.18 1.36 2.58
H 0.81 -0.15 1.82
H -0.93 0.08 2.11
H 1.68 0.50 -0.27
H 0.78 1.66 -1.25
H -0.97 -0.13 -1.67
H 0.59 -0.44 -2.39
H -0.52 -3.42 -0.87

17
CN(CCC(=O)O)N=O conformer 3, 10.86 kJ/mol
C 0.64 -0.83 1.61
N -0.50 -0.19 1.00
C -1.06 -0.64 -0.25
C -0.10 -0.48 -1.43
C 0.24 0.97 -1.64
O -0.40 1.74 -2.32
O 1.32 1.34 -0.93
N -0.93 0.98 1.45
O -0.33 1.40 2.43
H 0.49 -0.90 2.69
H 0.74 -1.83 1.18
H 1.55 -0.25 1.43
H -1.35 -1.68 -0.16
H -1.96 -0.04 -0.42
H 0.81 -1.05 -1.25
H -0.58 -0.85 -2.33
H 1.42 2.30 -1.06

## c1cc2c(cc1/N=N/[C@@H]1CC[C@@H]3CCNCCC[C@@H]3C1)COCO2

- 1: C5-C6-N7-N8 2°; N7-N8-C9-C10 -118°; N8 on C9 equatorial; C13 on C12 axial; C18 on C19 equatorial | 0.00
- 2: C5-C6-N7-N8 -179°; N7-N8-C9-C10 -131° | 0.98
- 3: C5-C6-N7-N8 -175°; N7-N8-C9-C10 -128° | 1.02
- 4: C5-C6-N7-N8 -12°; N7-N8-C9-C10 109°; N8 on C9 equatorial; C13 on C12 axial; C18 on C19 equatorial | 5.84
- 5: C5-C6-N7-N8 -172°; N7-N8-C9-C10 -124° | 7.51

## c1cc2c(cc1/N=N/[C@@H]1CC[C@H]3CCNCCC[C@@H]3C1)COCO2

- 1: C5-C6-N7-N8 178°; N7-N8-C9-C10 -123°; N8 on C9 equatorial; C13 on C12 equatorial; C18 on C19 equatorial | 0.00
- 2: C5-C6-N7-N8 2°; N7-N8-C9-C10 -120°; N8 on C9 equatorial; C13 on C12 equatorial; C18 on C19 equatorial | 0.01
- 3: C5-C6-N7-N8 12°; N7-N8-C9-C10 -113°; N8 on C9 equatorial; C13 on C12 equatorial; C18 on C19 equatorial | 0.43
- 4: C5-C6-N7-N8 177°; N7-N8-C9-C10 117°; N8 on C9 equatorial; C13 on C12 equatorial; C18 on C19 equatorial | 6.10
- 5: C5-C6-N7-N8 176°; N7-N8-C9-C10 -125°; N8 on C9 equatorial; C13 on C12 equatorial; C18 on C19 equatorial | 13.02

## c1cc2c(cc1/N=N/[C@@H]1CC[C@H]3CCNCCC[C@H]3C1)COCO2

- 1: C5-C6-N7-N8 179°; N7-N8-C9-C10 -121°; N8 on C9 equatorial; C13 on C12 equatorial; C18 on C19 axial | 0.00
- 2: C5-C6-N7-N8 9°; N7-N8-C9-C10 -110°; N8 on C9 equatorial; C13 on C12 equatorial; C18 on C19 axial | 0.72
- 3: C5-C6-N7-N8 -179°; N7-N8-C9-C10 -126°; N8 on C9 axial; C13 on C12 axial; C18 on C19 equatorial | 1.46
- 4: C5-C6-N7-N8 9°; N7-N8-C9-C10 -116°; N8 on C9 axial; C13 on C12 axial; C18 on C19 equatorial | 1.68
- 5: C5-C6-N7-N8 1°; N7-N8-C9-C10 -121°; N8 on C9 equatorial; C13 on C12 equatorial; C18 on C19 axial | 6.40

## O=P(O)(O)OC/C=C\CCc1ccccc1

- 1: O1-P2-O3-H17 -1°; O1-P2-O4-H18 9°; O1-P2-O5-C6 78°; P2-O5-C6-C7 -65°; O5-C6-C7-C8 138° | 0.00
- 2: O1-P2-O3-H17 174°; O1-P2-O4-H18 -37°; O1-P2-O5-C6 -37°; P2-O5-C6-C7 -70°; O5-C6-C7-C8 -88° | 4.23
- 3: O1-P2-O3-H17 51°; O1-P2-O4-H18 -3°; O1-P2-O5-C6 170°; P2-O5-C6-C7 77°; O5-C6-C7-C8 72° | 4.38
- 4: O1-P2-O3-H17 -24°; O1-P2-O4-H18 -29°; O1-P2-O5-C6 -51°; P2-O5-C6-C7 177°; O5-C6-C7-C8 -138° | 10.08
- 5: O1-P2-O3-H17 24°; O1-P2-O4-H18 26°; O1-P2-O5-C6 53°; P2-O5-C6-C7 -168°; O5-C6-C7-C8 -137° | 11.10